## Computed heats of reaction (gas phase, 298.15 K, ±0.6 kcal/mol)

reaction	heat of reaction (kcal/mol)	ΔG (kcal/mol)
Cc1ccc[nH]1 + nitric acid, O[N+](=O)[O-] → Cc1cc([N+](=O)[O-])c[nH]1 + water, O	-31.7	-30.3
Cc1ccc[nH]1 + chlorine, ClCl → ClCc1ccc[nH]1 + hydrogen chloride, Cl	-27.8	-27.3
Cc1ccc[nH]1 + chlorine, ClCl → Cc1cc(Cl)c[nH]1 + hydrogen chloride, Cl	-27.5	-27.2
CS(=O)(=O)CPc1ccncc1 + chlorine, ClCl → CS(=O)(=O)C(Cl)Pc1ccncc1 + hydrogen chloride, Cl	-23.4	-22.7
CS(=O)(=O)CPc1ccncc1 + chlorine, ClCl → CS(=O)(=O)CPc1ccnc(Cl)c1 + hydrogen chloride, Cl	-30.5	-29.7
CS(=O)(=O)CPc1ccncc1 + chlorine, ClCl → CS(=O)(=O)CPc1ccncc1Cl + hydrogen chloride, Cl	-29.6	-28.7
CS(=O)(=O)CPc1ccncc1 + nitric acid, O[N+](=O)[O-] → CS(=O)(=O)CPc1ccncc1[N+](=O)[O-] + water, O	-29.6	-27.4
NN1CCN(C2CC2)CC1 + hydrogen, [H][H] → CCCN1CCN(N)CC1	-34.4	-26.7
NN1CCN(C2CC2)CC1 + chlorine, ClCl → NN1CCN(C2CC2)C(Cl)C1 + hydrogen chloride, Cl	-34.3	-33.7
NN1CCN(C2CC2)CC1 + hydrogen, [H][H] → CC(C)N1CCN(N)CC1	-35.1	-27.2
C#CCOC(=O)CC + methane, C → acetylene, C#C + CCOC(=O)CC	2.4	2.4
C#CCOC(=O)CC + water, O → hydroxymethylacetylene, C#CCO + propionic acid, CCC(=O)O	3.0	1.6
C#CCOC(=O)CC + hydrogen, [H][H] → C=CCOC(=O)CC	-42.9	-33.9
C#CCOC(=O)CC + chlorine, ClCl → C#CCOC(=O)C(C)Cl + hydrogen chloride, Cl	-26.0	-25.0
COC(C)=NCC1CC1 + methane, C → ethane, CC + COC=NCC1CC1	7.1	6.2
COC(C)=NCC1CC1 + hydrogen, [H][H] → COC(C)=NCC(C)C	-38.2	-30.5
COC(C)=NCC1CC1 + hydrogen, [H][H] → CCCCN=C(C)OC	-36.2	-28.7
COC(C)=NCC1CC1 + hydrogen, [H][H] → COC(C)NCC1CC1	-12.9	-4.4
NCOCF + chlorine, ClCl → NCOC(F)Cl + hydrogen chloride, Cl	-31.5	-31.1
NCOCF + chlorine, ClCl → NC(Cl)OCF + hydrogen chloride, Cl	-31.5	-31.1